Conformers (calculated, isolated molecules, atoms numbered as in the SMILES, hydrogens last, machine-learned potential, ±0.4 kJ/mol)

Fc1ccc([C@@H]2CC[C@H]2c2ccncc2)cc1

conformer: shape | relative energy (kJ/mol)
- 1: C4-C5-C6-C7 54°; C8-C9-C10-C11 -23° | 0.00
- 2: C4-C5-C6-C7 158°; C8-C9-C10-C11 54° | 0.59
- 3: C4-C5-C6-C7 -5°; C8-C9-C10-C11 43° | 0.67
- 4: C4-C5-C6-C7 124°; C8-C9-C10-C11 125° | 1.88
- 5: C4-C5-C6-C7 139°; C8-C9-C10-C11 117° | 2.23

COC(=O)/C=C(\O)CS

- 1: C1-O2-C3-O4 0°; O2-C3-C5-C6 179°; C5-C6-O7-H14 -1°; C5-C6-C8-S9 111°; C6-C8-S9-H17 60°; hydrogen bond O7-H···O4 1.72 Å | 0.00
- 2: C1-O2-C3-O4 0°; O2-C3-C5-C6 180°; C5-C6-O7-H14 -1°; C5-C6-C8-S9 106°; C6-C8-S9-H17 -66°; hydrogen bond O7-H···O4 1.73 Å | 3.10
- 3: C1-O2-C3-O4 -1°; O2-C3-C5-C6 -179°; C5-C6-O7-H14 1°; C5-C6-C8-S9 -100°; C6-C8-S9-H17 -171°; hydrogen bond O7-H···O4 1.73 Å | 9.54
- 4: C1-O2-C3-O4 0°; O2-C3-C5-C6 1°; C5-C6-O7-H14 1°; C5-C6-C8-S9 -111°; C6-C8-S9-H17 -61° | 18.69
- 5: C1-O2-C3-O4 -1°; O2-C3-C5-C6 -1°; C5-C6-O7-H14 -1°; C5-C6-C8-S9 104°; C6-C8-S9-H17 172° | 27.61